**Tautomers, calculated (gas phase, 298.15 K, from a machine-learned potential, ±3 kJ/mol)**

tautomer A: tautomer B; ΔH (A to B) (kJ/mol); ΔG (A to B) (kJ/mol); B at equilibrium (%)
- CC(=O)OC1C=C(O)N([N+](=O)[O-])CC1: CC(=O)OC1CCN([N+](=O)[O-])C(=O)C1; -53.5; -54.0; >99
- C=C(O)OC1C=C(O)N([N+](=O)[O-])CC1: CC(=O)OC1CCN([N+](=O)[O-])C(=O)C1; -164.1; -167.2; >99
- C=C(O)OC1CCN([N+](=O)[O-])C(=O)C1: CC(=O)OC1CCN([N+](=O)[O-])C(=O)C1; -116.2; -117.6; >99
- C=C(O)OC1C=C(O)N(c2ccccc2)CC1: CC(=O)OC1CCN(c2ccccc2)C(=O)C1; -188.0; -191.2; >99
- C=C(O)OC1CCN(c2ccccc2)C(=O)C1: CC(=O)OC1CCN(c2ccccc2)C(=O)C1; -112.0; -114.0; >99
- CC(=O)OC1C=C(O)N(c2ccccc2)CC1: CC(=O)OC1CCN(c2ccccc2)C(=O)C1; -85.3; -84.2; >99
- C=C(O)OC1C=C(O)NCC1: CC(=O)OC1CCNC(=O)C1; -191.8; -195.3; >99
- CC(=O)OC1CCN=C(O)C1: CC(=O)OC1CCNC(=O)C1; -39.6; -41.1; >99
- C=C(O)OC1CCNC(=O)C1: CC(=O)OC1CCNC(=O)C1; -112.1; -115.3; >99
- CC(=O)OC1C=C(O)NCC1: CC(=O)OC1CCNC(=O)C1; -80.5; -81.1; >99
- C=C(O)ON1CCC(Br)CC1=O: CC(=O)ON1CCC(Br)CC1=O; -97.7; -99.4; >99
- CC(=O)ON1CCC(Br)C=C1O: CC(=O)ON1CCC(Br)CC1=O; -62.9; -63.0; >99
- C=C(O)ON1CCC(Br)C=C1O: CC(=O)ON1CCC(Br)CC1=O; -173.4; -174.9; >99
- CC(=O)ON1CCC(C#N)C=C1O: CC(=O)ON1CCC(C#N)CC1=O; -69.2; -69.5; >99
- C=C(O)ON1CCC(C#N)C=C1O: CC(=O)ON1CCC(C#N)CC1=O; -180.9; -182.5; >99
- C=C(O)ON1CCC(C#N)CC1=O: CC(=O)ON1CCC(C#N)CC1=O; -99.2; -100.9; >99
- C=C(O)ON1CCC(=C(O)O)C=C1O: CC(=O)ON1CCC(C(=O)O)CC1=O; -263.0; -263.3; >99
- CC(=O)ON1CCC(=C(O)O)C=C1O: CC(=O)ON1CCC(C(=O)O)CC1=O; -153.0; -152.1; >99
- CC(=O)ON1CCC(=C(O)O)CC1=O: CC(=O)ON1CCC(C(=O)O)CC1=O; -104.0; -100.9; >99
- C=C(O)ON1CCC(C(=O)O)C=C1O: CC(=O)ON1CCC(C(=O)O)CC1=O; -177.4; -179.6; >99
- C=C(O)ON1CCC(C(C)(C)C)CC1=O: CC(=O)ON1CCC(C(C)(C)C)CC1=O; -94.2; -96.5; >99
- C=C(O)ON1CCC(C(C)(C)C)C=C1O: CC(=O)ON1CCC(C(C)(C)C)CC1=O; -178.1; -180.0; >99
- CC(=O)ON1CCC(C(C)(C)C)C=C1O: CC(=O)ON1CCC(C(C)(C)C)CC1=O; -76.7; -77.6; >99
- C=C(O)C1C=C(O)N(OC(C)=O)CC1: CC(=O)ON1CCC(C(C)=O)CC1=O; -117.5; -121.6; >99
- C=C(O)ON1CCC(C(=C)O)CC1=O: CC(=O)ON1CCC(C(C)=O)CC1=O; -140.3; -145.8; >99
- C=C(O)ON1CCC(=C(C)O)C=C1O: CC(=O)ON1CCC(C(C)=O)CC1=O; -203.7; -207.1; >99
- C=C(O)ON1CCC(C(C)=O)C=C1O: CC(=O)ON1CCC(C(C)=O)CC1=O; -181.7; -183.9; >99
- C=C(O)ON1CCC(C(C)C)C=C1O: CC(=O)ON1CCC(C(C)C)CC1=O; -181.8; -182.6; >99
- C=C(O)ON1CCC(C(C)C)CC1=O: CC(=O)ON1CCC(C(C)C)CC1=O; -94.1; -96.4; >99
- CC(=O)ON1CCC(C(C)C)C=C1O: CC(=O)ON1CCC(C(C)C)CC1=O; -72.0; -72.6; >99
- C=C(O)ON1CCC(=C(N)O)C=C1O: CC(=O)ON1CCC(C(N)=O)CC1=O; -254.9; -258.4; >99
- CC(=O)ON1CCC(C(N)=O)C=C1O: CC(=O)ON1CCC(C(N)=O)CC1=O; -66.3; -67.8; >99
- C=C(O)ON1CCC(C(=N)O)CC1=O: CC(=O)ON1CCC(C(N)=O)CC1=O; -147.0; -151.3; >99
- CC(=O)ON1CCC(C(=N)O)CC1=O: CC(=O)ON1CCC(C(N)=O)CC1=O; -49.4; -52.3; >99
- C=C(O)ON1CCC(C2CC2)C=C1O: CC(=O)ON1CCC(C2CC2)CC1=O; -181.6; -183.3; >99
- C=C(O)ON1CCC(C2CC2)CC1=O: CC(=O)ON1CCC(C2CC2)CC1=O; -102.1; -104.5; >99
- CC(=O)ON1CCC(C2CC2)C=C1O: CC(=O)ON1CCC(C2CC2)CC1=O; -77.8; -78.7; >99
- CC(=O)ON1CCC(CO)C=C1O: CC(=O)ON1CCC(CO)CC1=O; -75.8; -74.7; >99
- C=C(O)ON1CCC(CO)C=C1O: CC(=O)ON1CCC(CO)CC1=O; -182.0; -182.5; >99
- C=C(O)ON1CCC(CO)CC1=O: CC(=O)ON1CCC(CO)CC1=O; -100.6; -102.3; >99